Computed deprotonation enthalpies (gas phase, 298.15 K, ±0.5 kcal/mol)

COC(=S)CC(C)=O:

ion formed	atom	deprotonation enthalpy (kcal/mol)
COC(=S)[CH-]C(C)=O	C	335.1
[CH2-]C(=O)CC(=S)OC	C	360.5

CP(C)C=C(O)CC=O:

ion formed	atom	deprotonation enthalpy (kcal/mol)
CP(C)C=C(O)[CH-]C=O	C	333.9
CP(C)C=C([O-])CC=O	O	338.5